Computed electron affinities of radicals (gas phase, 298.15 K, ±0.5 kcal/mol):

radical,anion,electron affinity (kcal/mol)
COC(=O)[C]1CCCCC1C,COC(=O)[C-]1CCCCC1C,33.6
CC(C[NH])CC1CC1,CC(C[NH-])CC1CC1,19.7
CN(C)[C](O)C(=O)OCS,CN(C)[C-](O)C(=O)OCS,26.8
CN(C)C([O])C(=O)OCS,CN(C)C([O-])C(=O)OCS,64.8
CN(C)C(O)C(=O)OC[S],CN(C)C(O)C(=O)OC[S-],61.7
[O]P(=O)(O)OC=COC(F)(F)F,O=P([O-])(O)OC=COC(F)(F)F,113.7
CC(C)C1[CH]C(=O)N(Br)CC1,CC(C)C1[CH-]C(=O)N(Br)CC1,43.9
[O]Nc1ncncn1,[O-]Nc1ncncn1,45.9
O[N]c1ncncn1,O[N-]c1ncncn1,62.0
Cc1nc(C=N[O])co1,Cc1nc(C=N[O-])co1,44.4